## Bond dissociation enthalpy by substituent (computed, gas phase, 298.15 K, machine-learned potential, ±1.9 kJ/mol)

substituent,molecule,product,bond dissociation enthalpy (kJ/mol)
bromo,CCC(=O)OCBr,CC[C]=O + [O]CBr,396.1
chloro,CCC(=O)OCCl,CC[C]=O + [O]CCl,400.9
methoxy,CCC(=O)OCOC,CC[C]=O + COC[O],404.6
methylthio,CCC(=O)OCSC,CC[C]=O + CSC[O],406.3
amino,CCC(=O)OCN,CC[C]=O + NC[O],414.7
acetyl,CCC(=O)OCC(C)=O,CC[C]=O + CC(=O)C[O],415.6
tert-butyl,CCC(=O)OCC(C)(C)C,CC[C]=O + CC(C)(C)C[O],415.9
dimethylamino,CCC(=O)OCN(C)C,CC[C]=O + CN(C)C[O],415.9
nitro,CCC(=O)OC[N+](=O)[O-],CC[C]=O + [O]C[N+](=O)[O-],416.3
mercapto,CCC(=O)OCS,CC[C]=O + [O]CS,416.3
isopropyl,CCC(=O)OCC(C)C,CC[C]=O + CC(C)C[O],417.6
methylsulfonyl,CCC(=O)OCS(C)(=O)=O,CC[C]=O + CS(=O)(=O)C[O],418.1
ethyl,CCCOC(=O)CC,CCC[O] + CC[C]=O,418.4
phenyl,CCC(=O)OCc1ccccc1,CC[C]=O + [O]Cc1ccccc1,418.4
methyl,CCOC(=O)CC,CC[O] + CC[C]=O,418.9
H,CCC(=O)OC,CC[C]=O + C[O],419.2
benzyl,CCC(=O)OCCc1ccccc1,CC[C]=O + [O]CCc1ccccc1,419.3
cyano,CCC(=O)OCC#N,CC[C]=O + N#CC[O],420.3
acetamido,CCC(=O)OCNC(C)=O,CC[C]=O + CC(=O)NC[O],422.6
carboxy,CCC(=O)OCC(=O)O,CC[C]=O + [O]CC(=O)O,423.4

substituent,molecule,product,bond dissociation enthalpy (kJ/mol)
ethyl,CCCCCCCCO,[CH2]CCCC + [CH2]CCO,368.8
isopropyl,CC(C)CCCCCCO,[CH2]CCC(C)C + [CH2]CCO,369.1
benzyl,OCCCCCCCc1ccccc1,[CH2]CCO + [CH2]CCCc1ccccc1,370.6
methyl,CCCCCCCO,[CH2]CCC + [CH2]CCO,371.0
aminomethyl,NCCCCCCCO,[CH2]CCCN + [CH2]CCO,371.4
hydroxy,OCCCCCCO,[CH2]CCO + [CH2]CCO,371.5
mercapto,OCCCCCCS,[CH2]CCO + [CH2]CCS,372.2
tert-butyl,CC(C)(C)CCCCCCO,[CH2]CCC(C)(C)C + [CH2]CCO,372.3
acetoxy,CC(=O)OCCCCCCO,[CH2]CCOC(C)=O + [CH2]CCO,372.5
phenyl,OCCCCCCc1ccccc1,[CH2]CCO + [CH2]CCc1ccccc1,373.0
methoxy,COCCCCCCO,[CH2]CCOC + [CH2]CCO,373.5
vinyl,C=CCCCCCCO,[CH2]CCC=C + [CH2]CCO,374.5
nitro,O=[N+]([O-])CCCCCCO,[CH2]CC[N+](=O)[O-] + [CH2]CCO,374.7
bromo,OCCCCCCBr,[CH2]CCO + [CH2]CCBr,374.8
methylsulfonyl,CS(=O)(=O)CCCCCCO,[CH2]CCS(C)(=O)=O + [CH2]CCO,376.9
cyano,N#CCCCCCCO,[CH2]CCC#N + [CH2]CCO,377.2
acetamido,CC(=O)NCCCCCCO,[CH2]CCNC(C)=O + [CH2]CCO,378.3
dimethylamino,CN(C)CCCCCCO,[CH2]CCN(C)C + [CH2]CCO,378.5
hydroxymethyl,OCCCCCCCO,[CH2]CCO + [CH2]CCCO,378.6
carbamoyl,NC(=O)CCCCCCO,[CH2]CCC(N)=O + [CH2]CCO,379.7

substituent,molecule,product,bond dissociation enthalpy (kJ/mol)
carboxy,O=C(O)CC(F)C(F)F,O=C(O)C[CH]C(F)F + [F],467.9
fluoro,FCC(F)C(F)F,FC[CH]C(F)F + [F],468.4
cyano,N#CCC(F)C(F)F,N#CC[CH]C(F)F + [F],468.4
methoxycarbonyl,COC(=O)CC(F)C(F)F,COC(=O)C[CH]C(F)F + [F],468.8
isopropyl,CC(C)CC(F)C(F)F,CC(C)C[CH]C(F)F + [F],471.0
H,CC(F)C(F)F,C[CH]C(F)F + [F],472.5